Conformers (calculated, gas phase, atoms numbered as in the SMILES, hydrogens last, machine-learned potential, ±0.1 kcal/mol)

**C[S@](=O)C[C@@H](N)C#N**

conformer,shape,energy above the lowest (kcal/mol)
1,C1-S2-C4-C5 169°; S2-C4-C5-N6 -74°; C4-C5-N6-H15 177°; hydrogen bond N6-H···O3 2.12 Å,0.00
2,C1-S2-C4-C5 80°; S2-C4-C5-N6 79°; C4-C5-N6-H15 -68°; hydrogen bond N6-H···O3 2.14 Å,0.61
3,C1-S2-C4-C5 173°; S2-C4-C5-N6 68°; C4-C5-N6-H15 174°,0.98
4,C1-S2-C4-C5 161°; S2-C4-C5-N6 58°; C4-C5-N6-H15 -71°,1.36
5,C1-S2-C4-C5 78°; S2-C4-C5-N6 74°; C4-C5-N6-H15 -56°; hydrogen bond N6-H···O3 2.15 Å,1.39

**C=C[C@H](N)O/C=C/C(C)=O**

conformer,shape,energy above the lowest (kcal/mol)
1,C1-C2-C3-N4 -19°; C2-C3-N4-H15 179°; C2-C3-O5-C6 -164°; C3-O5-C6-C7 4°; C6-C7-C8-C9 1°,0.00
2,C1-C2-C3-N4 -19°; C2-C3-N4-H15 -179°; C2-C3-O5-C6 -163°; C3-O5-C6-C7 3°; C6-C7-C8-C9 -178°,0.13
3,C1-C2-C3-N4 127°; C2-C3-N4-H15 -58°; C2-C3-O5-C6 -164°; C3-O5-C6-C7 2°; C6-C7-C8-C9 0°,0.18
4,C1-C2-C3-N4 116°; C2-C3-N4-H15 180°; C2-C3-O5-C6 -82°; C3-O5-C6-C7 8°; C6-C7-C8-C9 -1°,0.27
5,C1-C2-C3-N4 -19°; C2-C3-N4-H15 -62°; C2-C3-O5-C6 -163°; C3-O5-C6-C7 -172°; C6-C7-C8-C9 -180°,1.28

**C=C[C@H](N)O/C=C\C(C)=O**

conformer,shape,energy above the lowest (kcal/mol)
1,C1-C2-C3-N4 -15°; C2-C3-N4-H15 179°; C2-C3-O5-C6 60°; C3-O5-C6-C7 172°; C6-C7-C8-C9 1°,0.00
2,C1-C2-C3-N4 -18°; C2-C3-N4-H15 180°; C2-C3-O5-C6 -80°; C3-O5-C6-C7 168°; C6-C7-C8-C9 -2°,0.05
3,C1-C2-C3-N4 -15°; C2-C3-N4-H15 -39°; C2-C3-O5-C6 -171°; C3-O5-C6-C7 177°; C6-C7-C8-C9 1°,1.35
4,C1-C2-C3-N4 -114°; C2-C3-N4-H15 -44°; C2-C3-O5-C6 -173°; C3-O5-C6-C7 174°; C6-C7-C8-C9 0°,1.36
5,C1-C2-C3-N4 -125°; C2-C3-N4-H15 163°; C2-C3-O5-C6 66°; C3-O5-C6-C7 -166°; C6-C7-C8-C9 1°,2.00

**COc1ccccc1/C=N/[C@H]1CCC[C@](/C=N/O)(C(C)C)C1**

conformer,shape,energy above the lowest (kcal/mol)
1,C1-O2-C3-C4 -1°; C7-C8-C9-N10 -6°; C9-N10-C11-C12 123°; C14-C15-C16-N17 -24°; C16-N17-O18-H39 180°; N10 on C11 axial; C16 on C15 axial; C19 on C15 equatorial,0.00
2,C1-O2-C3-C4 0°; C7-C8-C9-N10 -8°; C9-N10-C11-C12 119°; C14-C15-C16-N17 -21°; C16-N17-O18-H39 180°; N10 on C11 axial; C16 on C15 axial; C19 on C15 equatorial,0.77
3,C1-O2-C3-C4 0°; C7-C8-C9-N10 1°; C9-N10-C11-C12 124°; C14-C15-C16-N17 131°; C16-N17-O18-H39 179°; N10 on C11 equatorial; C16 on C15 equatorial; C19 on C15 axial,1.21
4,C1-O2-C3-C4 -1°; C7-C8-C9-N10 -7°; C9-N10-C11-C12 111°; C14-C15-C16-N17 -139°; C16-N17-O18-H39 -179°,6.61

**COc1ccccc1/C=N/[C@H]1CCC[C@@](/C=N/O)(C(C)C)C1**

conformer,shape,energy above the lowest (kcal/mol)
1,C1-O2-C3-C4 0°; C7-C8-C9-N10 3°; C9-N10-C11-C12 123°; C14-C15-C16-N17 20°; C16-N17-O18-H39 179°; N10 on C11 equatorial; C16 on C15 axial; C19 on C15 equatorial,0.00
2,C1-O2-C3-C4 0°; C7-C8-C9-N10 -8°; C9-N10-C11-C12 118°; C14-C15-C16-N17 -137°; C16-N17-O18-H39 -180°; N10 on C11 equatorial; C16 on C15 axial; C19 on C15 equatorial,0.06
3,C1-O2-C3-C4 1°; C7-C8-C9-N10 3°; C9-N10-C11-C12 120°; C14-C15-C16-N17 13°; C16-N17-O18-H39 180°; N10 on C11 equatorial; C16 on C15 axial; C19 on C15 equatorial,0.35
4,C1-O2-C3-C4 0°; C7-C8-C9-N10 6°; C9-N10-C11-C12 126°; C14-C15-C16-N17 -131°; C16-N17-O18-H39 -179°; N10 on C11 equatorial; C16 on C15 axial; C19 on C15 equatorial,0.37
5,C1-O2-C3-C4 -92°; C7-C8-C9-N10 8°; C9-N10-C11-C12 123°; C14-C15-C16-N17 -131°; C16-N17-O18-H39 -179°; N10 on C11 equatorial; C16 on C15 axial; C19 on C15 equatorial,2.81

**C[C@H](B(O)O)[C@H]1CS[C@H]([P@](C)[C@H](F)S(N)(=O)=O)C1**

conformer,shape,energy above the lowest (kcal/mol)
1,C1-C2-B3-O4 -90°; C2-B3-O4-H23 176°; C2-B3-O5-H24 -176°; C1-C2-C6-C7 -179°; S8-C9-P10-C11 163°,0.00
2,C1-C2-B3-O4 100°; C2-B3-O4-H23 3°; C2-B3-O5-H24 -2°; C1-C2-C6-C7 179°; S8-C9-P10-C11 164°,0.08
3,C1-C2-B3-O4 -20°; C2-B3-O4-H23 -178°; C2-B3-O5-H24 176°; C1-C2-C6-C7 -65°; S8-C9-P10-C11 50°,2.30